**Computed reaction thermochemistry (gas phase, 298.15 K, ±0.03 eV)**

reaction: type | ΔH (eV)
NCCSCC(F)(F)F + chlorine, ClCl -> NCCSC(Cl)C(F)(F)F + hydrogen chloride, Cl: chlorination of a saturated carbon | -1.032
NCCSCC(F)(F)F + chlorine, ClCl -> NCC(Cl)SCC(F)(F)F + hydrogen chloride, Cl: chlorination of a saturated carbon | -1.284
NCN1CCCO1 + chlorine, ClCl -> NCN1CC(Cl)CO1 + hydrogen chloride, Cl: chlorination of a saturated carbon | -1.260
NCN1CCCO1 + chlorine, ClCl -> NCN1CCC(Cl)O1 + hydrogen chloride, Cl: chlorination of a saturated carbon | -1.458
C=CN1CC(N)CC1=O + 1,3-butadiene, C=CC=C -> NC1CC(=O)N(C2CC=CCC2)C1: Diels-Alder reaction with 1,3-butadiene | -1.542
C=CN1CC(N)CC1=O + hydrogen chloride, Cl -> CC(Cl)N1CC(N)CC1=O: addition of hydrogen chloride to the C=C bond | -0.617
OCCC=NCCc1ccccc1 + chlorine, ClCl -> OCCC=NCC(Cl)c1ccccc1 + hydrogen chloride, Cl: chlorination of a saturated carbon | -1.270
OCCC=NCCc1ccccc1 + nitric acid, O[N+](=O)[O-] -> O=[N+]([O-])c1cccc(CCN=CCCO)c1 + water, O: nitration of the aromatic ring with nitric acid | -1.309
COCCCCCN + methane, C -> CCCN + CCCOC: exchange of groups with methane | 0.104
COCCCCCN + methane, C -> CCCCOC + ethylamine, CCN: exchange of groups with methane | 0.103
CC(=O)OCN=CCC=O + methylamine, CN -> CN=CCC=NCOC(C)=O + water, O: imine formation with methylamine | -0.239
CC(=O)OCN=CCC=O + methanol, CO -> COC(O)CC=NCOC(C)=O: addition of methanol to the carbonyl group | -0.651
COC(=O)C(O)(C#N)CCC(=O)O -> CCC(O)(C#N)C(=O)OC + carbon dioxide, O=C=O: loss of carbon dioxide | -0.283
COC(=O)C(O)(C#N)CCC(=O)O + methane, C -> acetonitrile, CC#N + COC(=O)C(O)CCC(=O)O: exchange of groups with methane | -0.107
Cc1ccc(CC(=C=O)S(C)(=O)=O)cc1 + chlorine, ClCl -> CS(=O)(=O)C(=C=O)Cc1ccc(CCl)cc1 + hydrogen chloride, Cl: chlorination of a saturated carbon | -1.174
Cc1ccc(CC(=C=O)S(C)(=O)=O)cc1 + chlorine, ClCl -> Cc1ccc(CC(=C=O)S(C)(=O)=O)cc1Cl + hydrogen chloride, Cl: chlorination of the aromatic ring | -1.300